# Tautomers, calculated (isolated molecules, 298.15 K, machine-learned potential, ±0.3 kcal/mol)

| tautomer A | tautomer B | ΔH (A to B) (kcal/mol) | ΔG (A to B) (kcal/mol) | B at equilibrium (%) |
| --- | --- | --- | --- | --- |
| CC(=C(O)O)C(C)C | CC(C)C(C)C(=O)O | -25.9 | -25.2 | >99 |
| CC1=NC(=N)CS1 | Cc1nc(N)cs1 | -9.8 | -9.7 | >99 |
| C=C1NC(N)=CS1 | Cc1nc(N)cs1 | -24.2 | -24.7 | >99 |
| C=C1NC(=N)CS1 | Cc1nc(N)cs1 | -15.2 | -15.3 | >99 |
| C=C1N=C(N)CS1 | Cc1nc(N)cs1 | -10.5 | -11.0 | >99 |
| C#Cc1ccn[nH]1 | C#Cc1cc[nH]n1 | 0.7 | 0.7 | 23 |
| NCNC(O)=NCBr | NCNC(=O)NCBr | -14.0 | -13.8 | >99 |
| NCN=C(O)NCBr | NCNC(=O)NCBr | -12.5 | -12.9 | >99 |
| C#CCC=C(O)Br | C#CCCC(=O)Br | -20.1 | -20.0 | >99 |
| COC(O)=CC(O)CS | COC(=O)CC(O)CS | -25.7 | -25.6 | >99 |
| N#CCC(S)C=N | N#CCC(=S)CN | 3.7 | 4.0 | <1 |
| N#CC=C(S)CN | N#CCC(=S)CN | 4.5 | 4.1 | <1 |
| N#CCC(S)=CN | N#CCC(=S)CN | 7.9 | 7.9 | <1 |
| N=C1CC=C(CO)O1 | Nc1ccc(CO)o1 | -2.7 | -3.2 | >99 |
| CC(C=N)C1CCC1 | CC(=CN)C1CCC1 | 1.4 | 0.6 | 25 |
| CC=CC(=N)O | CC=CC(N)=O | -10.8 | -12.1 | >99 |
| N=CCC[SiH3] | NC=CC[SiH3] | 0.6 | 0.7 | 25 |
| O=S(=O)(C=CO)NCO | O=CCS(=O)(=O)NCO | -1.7 | -2.1 | 97 |